Computed binding of pairs of molecules (isolated molecules, best geometry found, against the relaxed molecules far apart, ±0.1 kcal/mol)

pair                    binding energy (kcal/mol)  closest contact
CCC/N=C/[SiH3] with Cl  9.6                        N···H 1.72 Å

19
CCC/N=C/[SiH3] and Cl, binding energy 9.6 kcal/mol
C 2.0607 -0.6332 0.7201
C 0.8085 -1.2365 1.3377
C -0.3562 -0.2545 1.3823
N -0.7756 0.0882 0.0313
C -0.6957 1.2993 -0.3615
Si -1.1855 1.7817 -2.1136
H 1.8868 -0.3402 -0.3145
H 2.8814 -1.3479 0.7278
H 2.3812 0.2521 1.2715
H 0.4994 -2.1201 0.7780
H 1.0129 -1.5592 2.3594
H -1.2100 -0.7214 1.8749
H -0.0800 0.6483 1.9398
H -0.3255 2.0598 0.3400
H 0.0032 2.3475 -2.7788
H -2.2238 2.8261 -2.0350
H -1.6754 0.5908 -2.8196
Cl -1.6946 -2.4025 -1.4709
H -1.3118 -1.2781 -0.8689